**Conformers (calculated, isolated molecules, atoms numbered as in the SMILES, hydrogens last, machine-learned potential, ±0.1 kcal/mol)**

**C[C@@H]1CC[C@@H]([C@@H](NN)NO)[C@@H]1/C=N/O**

conformer,shape,energy above the lowest (kcal/mol)
1,C4-C5-C6-N7 59°; C5-C6-N7-N8 178°; C6-N7-N8-H26 154°; C5-C6-N9-O10 -86°; C6-N9-O10-H29 106°; hydrogen bond O10-H···N13 2.03 Å,0.00
2,C4-C5-C6-N7 -47°; C5-C6-N7-N8 -177°; C6-N7-N8-H26 91°; C5-C6-N9-O10 -52°; C6-N9-O10-H29 -127°,2.37
3,C4-C5-C6-N7 -70°; C5-C6-N7-N8 -71°; C6-N7-N8-H26 154°; C5-C6-N9-O10 176°; C6-N9-O10-H29 -120°,3.16
4,C4-C5-C6-N7 179°; C5-C6-N7-N8 52°; C6-N7-N8-H26 79°; C5-C6-N9-O10 -180°; C6-N9-O10-H29 34°,4.14
5,C4-C5-C6-N7 75°; C5-C6-N7-N8 -175°; C6-N7-N8-H26 89°; C5-C6-N9-O10 -51°; C6-N9-O10-H29 -129°,4.37

**CNc1cc(NC(=O)CCl)cc(C)c1OC**

conformer,shape,energy above the lowest (kcal/mol)
1,C1-N2-C3-C4 17°; C4-C5-N6-C7 1°; C5-N6-C7-O8 0°; N6-C7-C9-Cl10 -1°; C12-C14-O15-C16 93°,0.00
2,C1-N2-C3-C4 -18°; C4-C5-N6-C7 179°; C5-N6-C7-O8 0°; N6-C7-C9-Cl10 0°; C12-C14-O15-C16 -90°,0.62

**CC(C)(C)c1cc2cccc(C(C)(C)C)c2[nH]1**

conformer,shape,energy above the lowest (kcal/mol)
1,C1-C2-C5-C6 119°; C10-C11-C12-C13 0°,0.00
2,C1-C2-C5-C6 119°; C10-C11-C12-C13 60°,1.71

**COC(=O)c1cccc(C(F)(F)F)c1C**

conformer,shape,energy above the lowest (kcal/mol)
1,C1-O2-C3-O4 0°; O2-C3-C5-C6 0°; C8-C9-C10-F11 -119°,0.00
2,C1-O2-C3-O4 -1°; O2-C3-C5-C6 144°; C8-C9-C10-F11 111°,0.55
3,C1-O2-C3-O4 174°; O2-C3-C5-C6 104°; C8-C9-C10-F11 -125°,7.88

**C#Cc1nc(C(=O)O)cs1**

conformer,shape,energy above the lowest (kcal/mol)
1,N4-C5-C6-O7 180°; C5-C6-O8-H12 0°; hydrogen bond O8-H···N4 2.09 Å,0.00
2,N4-C5-C6-O7 -180°; C5-C6-O8-H12 -180°,1.66
3,N4-C5-C6-O7 0°; C5-C6-O8-H12 180°,2.36

**O=S(=O)([C@@H]1CCCN1)[C@@H]1CO1**

conformer,shape,energy above the lowest (kcal/mol)
1,O1-S2-C4-C5 166°; O1-S2-C9-C10 -111°,0.00
2,O1-S2-C4-C5 171°; O1-S2-C9-C10 27°,0.99
3,O1-S2-C4-C5 74°; O1-S2-C9-C10 -111°,1.13